Conformers of C#C[C@H]1C[C@@H](C=C)C(=O)O1, calculated (gas phase, atoms numbered as in the SMILES, hydrogens last, machine-learned potential, ±0.4 kJ/mol)

| conformer | shape | ΔE (kJ/mol) |
| --- | --- | --- |
| 1 | C4-C5-C6-C7 -15° | 0.00 |
| 2 | C4-C5-C6-C7 -116° | 1.66 |
| 3 | C4-C5-C6-C7 -128° | 4.06 |
| 4 | C4-C5-C6-C7 -5° | 5.33 |
| 5 | C4-C5-C6-C7 114° | 5.42 |